# Interaction energies, computed (isolated molecules, molecules kept rigid in the shapes that they have in contact, zero with the same shapes far apart, ±0.1 kcal/mol)

## C[C@@H](Cl)CO and acetamide (CC(N)=O), H···O

{"distance_angstrom": 1.39, "interaction_energy_kcal_per_mol": -5.6}
{"distance_angstrom": 1.59, "interaction_energy_kcal_per_mol": -12.4}
{"distance_angstrom": 1.79, "interaction_energy_kcal_per_mol": -13.9}
{"distance_angstrom": 1.99, "interaction_energy_kcal_per_mol": -13.1}
{"distance_angstrom": 2.19, "interaction_energy_kcal_per_mol": -11.5}
{"distance_angstrom": 2.49, "interaction_energy_kcal_per_mol": -8.8}
{"distance_angstrom": 2.79, "interaction_energy_kcal_per_mol": -6.5}
{"distance_angstrom": 3.29, "interaction_energy_kcal_per_mol": -3.9}
{"distance_angstrom": 3.79, "interaction_energy_kcal_per_mol": -2.4}
{"distance_angstrom": 4.79, "interaction_energy_kcal_per_mol": -1.1}
{"distance_angstrom": 5.79, "interaction_energy_kcal_per_mol": -0.6}
{"distance_angstrom": 7.79, "interaction_energy_kcal_per_mol": -0.2}

## cyanide ([C-]#N) and glyoxal (O=CC=O), C···C

{"distance_angstrom": 2.09, "interaction_energy_kcal_per_mol": -17.3}
{"distance_angstrom": 2.29, "interaction_energy_kcal_per_mol": -20.7}
{"distance_angstrom": 2.49, "interaction_energy_kcal_per_mol": -21.6}
{"distance_angstrom": 2.69, "interaction_energy_kcal_per_mol": -21.0}
{"distance_angstrom": 2.89, "interaction_energy_kcal_per_mol": -19.5}
{"distance_angstrom": 3.19, "interaction_energy_kcal_per_mol": -16.7}
{"distance_angstrom": 3.49, "interaction_energy_kcal_per_mol": -13.9}
{"distance_angstrom": 3.99, "interaction_energy_kcal_per_mol": -10.1}
{"distance_angstrom": 4.49, "interaction_energy_kcal_per_mol": -7.4}
{"distance_angstrom": 5.49, "interaction_energy_kcal_per_mol": -4.2}
{"distance_angstrom": 6.49, "interaction_energy_kcal_per_mol": -2.6}
{"distance_angstrom": 8.49, "interaction_energy_kcal_per_mol": -1.3}

## O=[N+]([O-])CBr and pyridine (c1ccncc1), Br···N

{"distance_angstrom": 3.50, "interaction_energy_kcal_per_mol": -4.5}
{"distance_angstrom": 3.70, "interaction_energy_kcal_per_mol": -6.7}
{"distance_angstrom": 3.90, "interaction_energy_kcal_per_mol": -7.2}
{"distance_angstrom": 4.10, "interaction_energy_kcal_per_mol": -6.9}
{"distance_angstrom": 4.30, "interaction_energy_kcal_per_mol": -6.2}
{"distance_angstrom": 4.60, "interaction_energy_kcal_per_mol": -4.8}
{"distance_angstrom": 4.90, "interaction_energy_kcal_per_mol": -3.6}
{"distance_angstrom": 5.40, "interaction_energy_kcal_per_mol": -2.2}
{"distance_angstrom": 5.90, "interaction_energy_kcal_per_mol": -1.3}
{"distance_angstrom": 6.90, "interaction_energy_kcal_per_mol": -0.4}
{"distance_angstrom": 7.90, "interaction_energy_kcal_per_mol": -0.2}
{"distance_angstrom": 9.90, "interaction_energy_kcal_per_mol": 0.0}

## dimethyl sulfoxide (CS(C)=O) and dimethyl disulfide (CSSC), S···S

{"distance_angstrom": 4.03, "interaction_energy_kcal_per_mol": -4.1}
{"distance_angstrom": 4.23, "interaction_energy_kcal_per_mol": -5.9}
{"distance_angstrom": 4.43, "interaction_energy_kcal_per_mol": -6.4}
{"distance_angstrom": 4.63, "interaction_energy_kcal_per_mol": -6.2}
{"distance_angstrom": 4.83, "interaction_energy_kcal_per_mol": -5.5}
{"distance_angstrom": 5.13, "interaction_energy_kcal_per_mol": -4.5}
{"distance_angstrom": 5.43, "interaction_energy_kcal_per_mol": -3.5}
{"distance_angstrom": 5.93, "interaction_energy_kcal_per_mol": -2.2}
{"distance_angstrom": 6.43, "interaction_energy_kcal_per_mol": -1.5}
{"distance_angstrom": 7.43, "interaction_energy_kcal_per_mol": -0.7}
{"distance_angstrom": 8.43, "interaction_energy_kcal_per_mol": -0.4}
{"distance_angstrom": 10.43, "interaction_energy_kcal_per_mol": -0.1}

## bromide ([Br-]) and acetamide (CC(N)=O), Br···H

{"distance_angstrom": 1.91, "interaction_energy_kcal_per_mol": -15.6}
{"distance_angstrom": 2.11, "interaction_energy_kcal_per_mol": -20.0}
{"distance_angstrom": 2.31, "interaction_energy_kcal_per_mol": -21.0}
{"distance_angstrom": 2.51, "interaction_energy_kcal_per_mol": -20.4}
{"distance_angstrom": 2.71, "interaction_energy_kcal_per_mol": -19.1}
{"distance_angstrom": 3.01, "interaction_energy_kcal_per_mol": -16.6}
{"distance_angstrom": 3.31, "interaction_energy_kcal_per_mol": -14.3}
{"distance_angstrom": 3.81, "interaction_energy_kcal_per_mol": -11.1}
{"distance_angstrom": 4.31, "interaction_energy_kcal_per_mol": -8.8}
{"distance_angstrom": 5.31, "interaction_energy_kcal_per_mol": -6.0}
{"distance_angstrom": 6.31, "interaction_energy_kcal_per_mol": -4.2}
{"distance_angstrom": 8.31, "interaction_energy_kcal_per_mol": -2.5}

## C=C(C)O and dimethyl ether (COC), H···O

{"distance_angstrom": 1.42, "interaction_energy_kcal_per_mol": -2.1}
{"distance_angstrom": 1.62, "interaction_energy_kcal_per_mol": -7.0}
{"distance_angstrom": 1.82, "interaction_energy_kcal_per_mol": -8.0}
{"distance_angstrom": 2.02, "interaction_energy_kcal_per_mol": -7.5}
{"distance_angstrom": 2.22, "interaction_energy_kcal_per_mol": -6.5}
{"distance_angstrom": 2.52, "interaction_energy_kcal_per_mol": -4.8}
{"distance_angstrom": 2.82, "interaction_energy_kcal_per_mol": -3.5}
{"distance_angstrom": 3.32, "interaction_energy_kcal_per_mol": -2.1}
{"distance_angstrom": 3.82, "interaction_energy_kcal_per_mol": -1.3}
{"distance_angstrom": 4.82, "interaction_energy_kcal_per_mol": -0.5}
{"distance_angstrom": 5.82, "interaction_energy_kcal_per_mol": -0.3}
{"distance_angstrom": 7.82, "interaction_energy_kcal_per_mol": -0.1}